## Conformers (calculated, gas phase, atoms numbered as in the SMILES, hydrogens last, ±0.1 kcal/mol)

### COC(=O)CC(=O)c1ccncc1

conformer: shape, relative energy (kcal/mol)
- 1: C1-O2-C3-O4 -1°; O2-C3-C5-C6 -46°; C3-C5-C6-O7 122°; C5-C6-C8-C9 -9°, 0.00
- 2: C1-O2-C3-O4 -4°; O2-C3-C5-C6 -83°; C3-C5-C6-O7 1°; C5-C6-C8-C9 1°, 0.48
- 3: C1-O2-C3-O4 2°; O2-C3-C5-C6 -149°; C3-C5-C6-O7 -118°; C5-C6-C8-C9 -174°, 0.59
- 4: C1-O2-C3-O4 1°; O2-C3-C5-C6 178°; C3-C5-C6-O7 -106°; C5-C6-C8-C9 -1°, 0.75
- 5: C1-O2-C3-O4 0°; O2-C3-C5-C6 163°; C3-C5-C6-O7 -102°; C5-C6-C8-C9 -7°, 0.86

### C#CC/C=C\C(=O)OC

- 1: C2-C3-C4-C5 -139°; C4-C5-C6-O7 -7°; C5-C6-O8-C9 -180°, 0.00
- 2: C2-C3-C4-C5 143°; C4-C5-C6-O7 -171°; C5-C6-O8-C9 180°, 1.76

### C[Si](C)(NC(=O)c1cnsn1)[C@H](F)OC(F)(F)F

- 1: C1-Si2-N4-C5 172°; Si2-N4-C5-O6 1°; N4-C5-C7-C8 -180°; C1-Si2-C12-F13 66°; Si2-C12-O14-C15 -151°, 0.00
- 2: C1-Si2-N4-C5 -64°; Si2-N4-C5-O6 0°; N4-C5-C7-C8 -180°; C1-Si2-C12-F13 -54°; Si2-C12-O14-C15 -154°, 1.12
- 3: C1-Si2-N4-C5 -61°; Si2-N4-C5-O6 2°; N4-C5-C7-C8 180°; C1-Si2-C12-F13 -167°; Si2-C12-O14-C15 -153°, 1.13
- 4: C1-Si2-N4-C5 -177°; Si2-N4-C5-O6 0°; N4-C5-C7-C8 -179°; C1-Si2-C12-F13 49°; Si2-C12-O14-C15 46°, 2.57

### C=C/C=C/OC[SiH3]

- 1: C1-C2-C3-C4 180°; C3-C4-O5-C6 0°; C4-O5-C6-Si7 -180°, 0.00
- 2: C1-C2-C3-C4 -179°; C3-C4-O5-C6 -1°; C4-O5-C6-Si7 -81°, 1.40
- 3: C1-C2-C3-C4 -179°; C3-C4-O5-C6 -170°; C4-O5-C6-Si7 180°, 1.94
- 4: C1-C2-C3-C4 -180°; C3-C4-O5-C6 -159°; C4-O5-C6-Si7 82°, 2.85
- 5: C1-C2-C3-C4 -37°; C3-C4-O5-C6 -2°; C4-O5-C6-Si7 -180°, 2.97

### C=C/C=C\OC[SiH3]

- 1: C1-C2-C3-C4 179°; C3-C4-O5-C6 171°; C4-O5-C6-Si7 177°, 0.00
- 2: C1-C2-C3-C4 -178°; C3-C4-O5-C6 -167°; C4-O5-C6-Si7 81°, 0.87
- 3: C1-C2-C3-C4 -179°; C3-C4-O5-C6 -169°; C4-O5-C6-Si7 78°, 0.87
- 4: C1-C2-C3-C4 0°; C3-C4-O5-C6 -176°; C4-O5-C6-Si7 -176°, 1.97
- 5: C1-C2-C3-C4 -180°; C3-C4-O5-C6 1°; C4-O5-C6-Si7 180°, 2.99

### C=Cc1ccc(C(=O)c2nc3c(o2)CC3)[nH]1

- 1: C1-C2-C3-C4 180°; C5-C6-C7-O8 0°; C6-C7-C9-N10 0°; hydrogen bond N16-H···N10 2.05 Å, 0.00
- 2: C1-C2-C3-C4 0°; C5-C6-C7-O8 0°; C6-C7-C9-N10 0°; hydrogen bond N16-H···N10 2.06 Å, 0.64
- 3: C1-C2-C3-C4 176°; C5-C6-C7-O8 179°; C6-C7-C9-N10 -1°, 0.76
- 4: C1-C2-C3-C4 0°; C5-C6-C7-O8 180°; C6-C7-C9-N10 0°, 1.34
- 5: C1-C2-C3-C4 179°; C5-C6-C7-O8 -179°; C6-C7-C9-N10 -176°, 3.43